# Calculated conformers (gas phase, atoms numbered as in the SMILES, hydrogens last, machine-learned potential, ±0.1 kcal/mol)

## C[Si](C)(C)c1c(CO)cnn1B(O)O

| conformer | shape | ΔE (kcal/mol) |
| --- | --- | --- |
| 1 | C1-Si2-C5-C6 -119°; C5-C6-C7-O8 -90°; C6-C7-O8-H26 38°; N10-N11-B12-O13 179°; N11-B12-O13-H28 180°; hydrogen bond O14-H···N10 2.11 Å | 0.00 |
| 2 | C1-Si2-C5-C6 2°; C5-C6-C7-O8 80°; C6-C7-O8-H26 175°; N10-N11-B12-O13 0°; N11-B12-O13-H28 0°; hydrogen bond O13-H···N10 2.11 Å | 0.15 |
| 3 | C1-Si2-C5-C6 -118°; C5-C6-C7-O8 -152°; C6-C7-O8-H26 61°; N10-N11-B12-O13 3°; N11-B12-O13-H28 -1°; hydrogen bond O13-H···N10 2.12 Å | 0.52 |

## C[Si](C)(C)c1c(Cl)cc(C#N)nc1Oc1ccc2ccncc2c1

| conformer | shape | ΔE (kcal/mol) |
| --- | --- | --- |
| 1 | C1-Si2-C5-C6 -1°; N12-C13-O14-C15 -6°; C13-O14-C15-C16 -71° | 0.00 |
| 2 | C1-Si2-C5-C6 1°; N12-C13-O14-C15 -7°; C13-O14-C15-C16 -70° | 0.00 |
| 3 | C1-Si2-C5-C6 180°; N12-C13-O14-C15 6°; C13-O14-C15-C16 69° | 0.33 |
| 4 | C1-Si2-C5-C6 2°; N12-C13-O14-C15 -25°; C13-O14-C15-C16 134° | 0.78 |

## C[Si](C)(C)c1c(F)nnc(C(F)(F)F)c1[N+](=O)[O-]

| conformer | shape | ΔE (kcal/mol) |
| --- | --- | --- |
| 1 | C1-Si2-C5-C6 153°; N9-C10-C11-F12 -97°; C10-C15-N16-O17 111° | 0.00 |
| 2 | C1-Si2-C5-C6 -30°; N9-C10-C11-F12 -24°; C10-C15-N16-O17 68° | 0.00 |

## C[Si](C)(C)c1c(N)ccc2c(C(=O)O)cc3ccncc3c12

| conformer | shape | ΔE (kcal/mol) |
| --- | --- | --- |
| 1 | C1-Si2-C5-C6 -41°; C5-C6-N7-H32 -35°; C10-C11-C12-O13 -26°; C11-C12-O14-H36 177° | 0.00 |
| 2 | C1-Si2-C5-C6 155°; C5-C6-N7-H32 167°; C10-C11-C12-O13 -17°; C11-C12-O14-H36 177° | 0.18 |
| 3 | C1-Si2-C5-C6 -40°; C5-C6-N7-H32 -35°; C10-C11-C12-O13 -154°; C11-C12-O14-H36 177° | 1.64 |

## C[Si](C)(C)c1c(NO)c(S(N)(=O)=O)c([N+](=O)[O-])c2[nH]nnc12

| conformer | shape | ΔE (kcal/mol) |
| --- | --- | --- |
| 1 | C1-Si2-C5-C6 -67°; C5-C6-N7-O8 -116°; C6-N7-O8-H33 112°; C6-C9-S10-N11 -93°; C9-S10-N11-H34 -66°; hydrogen bond N7-H···O12 1.97 Å; hydrogen bond N11-H···O8 2.29 Å | 0.00 |
| 2 | C1-Si2-C5-C6 -8°; C5-C6-N7-O8 -85°; C6-N7-O8-H33 -100°; C6-C9-S10-N11 91°; C9-S10-N11-H34 -131°; hydrogen bond O8-H···O12 1.94 Å | 4.02 |
| 3 | C1-Si2-C5-C6 -7°; C5-C6-N7-O8 -79°; C6-N7-O8-H33 -100°; C6-C9-S10-N11 -156°; C9-S10-N11-H34 -105°; hydrogen bond O8-H···O12 1.96 Å | 4.10 |
| 4 | C1-Si2-C5-C6 -119°; C5-C6-N7-O8 -127°; C6-N7-O8-H33 -111°; C6-C9-S10-N11 -102°; C9-S10-N11-H34 -84°; hydrogen bond O8-H···O13 1.98 Å; hydrogen bond N11-H···O16 2.16 Å | 4.36 |
| 5 | C1-Si2-C5-C6 -119°; C5-C6-N7-O8 -132°; C6-N7-O8-H33 -115°; C6-C9-S10-N11 142°; C9-S10-N11-H34 -120°; hydrogen bond O8-H···O12 2.11 Å | 5.49 |

## C[Si](C)(C)c1c(O)ccc2ncncc12

| conformer | shape | ΔE (kcal/mol) |
| --- | --- | --- |
| 1 | C1-Si2-C5-C6 118°; C5-C6-O7-H25 0° | 0.00 |
| 2 | C1-Si2-C5-C6 1°; C5-C6-O7-H25 -180° | 0.97 |